Binding of pairs of molecules (computed, isolated molecules, best geometry found, against the relaxed molecules far apart, ±0.004 eV):

pair,interaction energy (eV),closest contact
fluoroform (FC(F)F) with [SiH4],-0.048,H···H 2.62 Å
N#CCC(F)F with ethane (CC),-0.082,H···H 2.51 Å
C[P@@H]N with ethylene (C=C),-0.108,H···H 2.64 Å
FC(F)C1CC1 with methanethiol (CS),-0.130,F···H 2.80 Å
[C-]#[N+]C[C@@H]1CO1 with hydrogen sulfide (S),-0.169,O···H 2.30 Å
C=C/C=C/F with trimethylamine (CN(C)C),-0.180,H···N 2.44 Å
methyl acetate (COC(C)=O) with dimethyl ether (COC),-0.182,O···H 2.51 Å
CSCP with acetone (CC(C)=O),-0.195,H···O 2.46 Å
acetylene (C#C) with dimethyl sulfone (CS(C)(=O)=O),-0.205,H···O 2.27 Å
C[S@@](=O)/C=C/N with bromomethane (CBr),-0.271,O···H 2.17 Å
CC/C(O)=C/Br with 2-pyridone (O=c1cccc[nH]1),-0.308,C···H 2.34 Å
hydrosulfide ([SH-]) with tetrahydrofuran (C1CCOC1),-0.442,S···H 2.89 Å

10
FC(F)F and [SiH4], interaction energy -0.048 eV
F -0.5684 -2.6623 1.7411
C -0.1535 -1.4904 1.2697
F -1.1357 -0.9601 0.5422
F 0.0872 -0.6831 2.2984
H 0.7399 -1.6151 0.6660
Si 0.2004 1.4849 -1.3041
H -0.6300 0.6620 -2.1996
H -0.6479 2.1473 -0.3003
H 0.9255 2.4967 -2.0921
H 1.1825 0.6202 -0.6212

17
N#CCC(F)F and CC, interaction energy -0.082 eV
N 0.1622 2.1456 0.7414
C 0.6186 1.3025 1.3856
C 1.2019 0.2239 2.1786
C 0.8085 -1.1368 1.6417
F -0.5243 -1.3156 1.7825
F 1.4300 -2.0817 2.3869
H 0.8623 0.2953 3.2105
H 2.2869 0.3080 2.1614
H 1.0666 -1.2901 0.5959
C -1.4522 0.7678 -2.1989
C -0.5273 -0.3808 -1.8227
H -2.4634 0.4096 -2.3860
H -1.4960 1.5071 -1.4018
H -1.1065 1.2708 -3.1006
H 0.4815 -0.0163 -1.6273
H -0.4640 -1.1202 -2.6200
H -0.8847 -0.8891 -0.9272

15
C[P@@H]N and C=C, interaction energy -0.108 eV
C -2.0582 -0.4619 -1.4296
P -1.2388 -0.8021 0.1818
N -0.9154 0.7267 0.8396
H -2.5193 -1.3808 -1.7942
H -1.3122 -0.1446 -2.1571
H -2.8270 0.3067 -1.3514
H -2.4299 -1.0859 0.8862
H -1.5528 1.4884 0.6689
H 0.0469 1.0142 0.7683
C 2.5343 0.2345 -0.0731
C 2.4019 -0.1180 1.2041
H 3.2194 1.0134 -0.3777
H 1.9623 -0.2562 -0.8490
H 1.7154 -0.8995 1.4991
H 2.9733 0.3651 1.9843